# Conformers of N#Cc1ccc(CC(=O)NCB(O)O)cc1 (calculated, isolated molecules, atoms numbered as in the SMILES, hydrogens last, from a machine-learned potential, ±0.4 kJ/mol)

conformer: shape, energy above the lowest (kJ/mol)
1: C5-C6-C7-C8 -93°; C6-C7-C8-O9 -177°; C7-C8-N10-C11 175°; C8-N10-C11-B12 65°; N10-C11-B12-O13 132°; hydrogen bond O14-H···O9 1.80 Å, 0.00
2: C5-C6-C7-C8 63°; C6-C7-C8-O9 -77°; C7-C8-N10-C11 -172°; C8-N10-C11-B12 -65°; N10-C11-B12-O13 -133°; hydrogen bond O14-H···O9 1.80 Å, 2.61
3: C5-C6-C7-C8 -65°; C6-C7-C8-O9 66°; C7-C8-N10-C11 -175°; C8-N10-C11-B12 -65°; N10-C11-B12-O13 -132°; hydrogen bond O14-H···O9 1.81 Å, 2.95